Geometry and vibrations, computed (gas phase, Å, at the energy minimum)

CC(=O)/C=N\C(C)=O, C5H7NO2:

Harmonic vibrations (cm^-1): 40, 72, 114, 132, 143, 222, 283, 403, 431, 519, 585, 664, 691, 783, 864, 894, 984, 1013, 1052, 1071, 1206, 1229, 1391, 1397, 1406, 1472, 1473, 1481, 1485, 1706, 1770, 1789, 3043, 3060, 3111, 3115, 3139, 3172, 3174
Zero-point energy: 72.3 kcal/mol
Entropy at 298.15 K (vibrations below 60 cm^-1 counted as 60): 392.4 J/(mol K)
Rotational constants (GHz): 4.118, 1.367, 1.290

15
C5H7NO2
C -0.084 -2.509 0.864
C -0.066 -1.045 0.539
O -0.465 -0.184 1.289
C 0.507 -0.662 -0.808
N 0.313 0.456 -1.370
C -0.549 1.444 -0.829
C 0.167 2.570 -0.143
O -1.729 1.415 -1.066
H -0.513 -2.665 1.848
H 0.929 -2.910 0.829
H -0.668 -3.042 0.113
H 1.128 -1.397 -1.317
H -0.568 3.234 0.298
H 0.832 2.180 0.625
H 0.765 3.113 -0.873

CC(=O)CC(=O)/N=C\CN, C6H10N2O2:

Harmonic vibrations (cm^-1): 35, 61, 86, 111, 118, 144, 187, 224, 310, 332, 371, 446, 479, 498, 561, 680, 714, 804, 838, 869, 890, 898, 970, 994, 1043, 1079, 1128, 1174, 1196, 1200, 1261, 1332, 1350, 1392, 1401, 1432, 1440, 1473, 1486, 1490, 1666, 1729, 1759, 1774, 3042, 3046, 3058, 3091, 3110, 3119, 3124, 3167, 3516, 3604
Zero-point energy: 101.9 kcal/mol
Entropy at 298.15 K (vibrations below 60 cm^-1 counted as 60): 440.0 J/(mol K)
Rotational constants (GHz): 1.748, 1.048, 0.759

20
C6H10N2O2
C -0.538 -0.461 2.953
C -0.388 -0.449 1.458
O -0.946 0.370 0.760
C 0.490 -1.535 0.868
C 0.778 -1.339 -0.604
O 0.444 -2.139 -1.446
N 1.588 -0.229 -0.861
C 1.180 0.749 -1.563
C -0.177 0.943 -2.172
N -0.685 2.241 -1.739
H 0.417 -0.197 3.409
H -0.796 -1.461 3.301
H -1.297 0.252 3.256
H 1.429 -1.572 1.423
H -0.014 -2.493 1.000
H 1.877 1.568 -1.725
H -0.826 0.099 -1.941
H -0.036 0.972 -3.255
H -1.044 2.153 -0.797
H -1.455 2.529 -2.326